# Calculated vibrations (isolated molecules, harmonic)

## C#CCNC(=O)NS(C)(=O)=O, C5H8N2O3S

Vibrational wavenumbers, cm⁻¹: 22, 57, 75, 85, 161, 190, 231, 259, 297, 312, 315, 360, 387, 496, 518, 527, 570, 600, 650, 675, 685, 768, 780, 906, 969, 989, 991, 997, 1049, 1154, 1187, 1260, 1282, 1360, 1365, 1391, 1432, 1464, 1471, 1511, 1571, 1783, 2188, 3048, 3063, 3109, 3169, 3178, 3463, 3574, 3606
Zero-point energy: 88.0 kcal/mol
Entropy at 298.15 K (vibrations below 60 cm^-1 counted as 60): 455.2 J/(mol K)
Rotational constants (GHz): 1.657, 0.586, 0.483

## C#CCNC(=O)N[SiH3], C4H8N2OSi

Vibrational wavenumbers, cm⁻¹: 26, 61, 109, 132, 210, 231, 278, 317, 350, 403, 511, 580, 622, 644, 674, 702, 750, 791, 869, 938, 954, 965, 968, 979, 1070, 1146, 1222, 1296, 1378, 1438, 1477, 1557, 1743, 2177, 2257, 2288, 2292, 3075, 3132, 3463, 3628, 3637
Zero-point energy: 73.4 kcal/mol
Entropy at 298.15 K (vibrations below 60 cm^-1 counted as 60): 408.7 J/(mol K)
Rotational constants (GHz): 4.608, 0.740, 0.726

## C#CCNC(=O)Nc1ccc(C)cc1, C11H12N2O

Vibrational wavenumbers, cm⁻¹: 22, 32, 36, 60, 69, 113, 148, 182, 253, 287, 314, 332, 359, 389, 419, 447, 469, 503, 532, 590, 640, 642, 674, 683, 728, 769, 789, 835, 851, 882, 960, 964, 985, 999, 1010, 1037, 1042, 1066, 1131, 1163, 1200, 1243, 1248, 1260, 1302, 1319, 1341, 1398, 1420, 1424, 1477, 1497, 1507, 1512, 1550, 1561, 1628, 1667, 1756, 2185, 3040, 3042, 3106, 3108, 3129, 3174, 3176, 3190, 3204, 3464, 3623, 3636
Zero-point energy: 131.2 kcal/mol
Entropy at 298.15 K (vibrations below 60 cm^-1 counted as 60): 502.1 J/(mol K)
Rotational constants (GHz): 1.087, 0.376, 0.295

## C#CNC(=O)NC(=C)C, C6H8N2O

Vibrational wavenumbers, cm⁻¹: 47, 87, 111, 113, 195, 229, 353, 368, 384, 413, 459, 492, 504, 538, 574, 668, 702, 733, 772, 888, 912, 952, 1035, 1068, 1076, 1153, 1276, 1325, 1417, 1434, 1442, 1491, 1501, 1589, 1716, 1795, 2205, 3032, 3092, 3151, 3181, 3296, 3469, 3607, 3643
Zero-point energy: 83.6 kcal/mol
Entropy at 298.15 K (vibrations below 60 cm^-1 counted as 60): 408.7 J/(mol K)
Rotational constants (GHz): 2.632, 1.143, 0.801

## C#CNC(=O)NC(F)(F)F, C4H3F3N2O

Vibrational wavenumbers, cm⁻¹: 28, 80, 101, 105, 180, 312, 335, 374, 391, 437, 450, 522, 532, 584, 597, 610, 704, 755, 758, 930, 1016, 1146, 1184, 1235, 1299, 1337, 1442, 1563, 1825, 2212, 3468, 3633, 3637
Zero-point energy: 48.3 kcal/mol
Entropy at 298.15 K (vibrations below 60 cm^-1 counted as 60): 411.2 J/(mol K)
Rotational constants (GHz): 2.301, 0.890, 0.722

## C#CNC(=O)N[C@@H]1CO1, C5H6N2O2

Vibrational wavenumbers, cm⁻¹: 47, 72, 105, 111, 212, 352, 384, 408, 423, 469, 512, 523, 560, 665, 702, 755, 823, 869, 942, 1039, 1100, 1147, 1159, 1170, 1218, 1277, 1312, 1427, 1440, 1533, 1588, 1796, 2209, 3109, 3203, 3214, 3470, 3612, 3640
Zero-point energy: 69.5 kcal/mol
Entropy at 298.15 K (vibrations below 60 cm^-1 counted as 60): 398.3 J/(mol K)
Rotational constants (GHz): 2.766, 1.065, 0.812